Bond dissociation enthalpies (calculated, isolated molecules, 298.15 K, some bonds left out, ±0.02 eV):

COC(=O)c1cocc1C(N)=O

bond,radicals formed,bond dissociation enthalpy (eV)
C-H,COC(=O)c1co[c]c1C(N)=O + [H],5.305
C-H,COC(=O)c1[c]occ1C(N)=O + [H],5.225
C-C,CO[C]=O + NC(=O)c1[c]coc1,5.067
N-H,COC(=O)c1cocc1C([NH])=O + [H],5.026
C-C,COC(=O)c1[c]coc1 + N[C]=O,4.840
C-N,COC(=O)c1cocc1[C]=O + [NH2],4.514
C-O,C[O] + NC(=O)c1cocc1[C]=O,4.398
C-H,[CH2]OC(=O)c1cocc1C(N)=O + [H],4.323
C-O,[CH3] + NC(=O)c1cocc1C([O])=O,3.953

COC(=O)c1cocc1C1CC1

bond,radicals formed,bond dissociation enthalpy (eV)
C-C,COC(=O)c1[c]coc1 + [CH]1CC1,5.232
C-H,COC(=O)c1co[c]c1C1CC1 + [H],5.219
C-H,COC(=O)c1[c]occ1C1CC1 + [H],5.211
C-C,CO[C]=O + [c]1cocc1C1CC1,4.967
C-H,COC(=O)c1cocc1C1[CH]C1 + [H],4.712
C-O,C[O] + O=[C]c1cocc1C1CC1,4.327
C-H,COC(=O)c1cocc1[C]1CC1 + [H],4.323
C-H,[CH2]OC(=O)c1cocc1C1CC1 + [H],4.298
C-O,[CH3] + [O]C(=O)c1cocc1C1CC1,3.817

COC(=O)c1cocc1CO

bond,radicals formed,bond dissociation enthalpy (eV)
C-H,COC(=O)c1co[c]c1CO + [H],5.241
C-H,COC(=O)c1[c]occ1CO + [H],5.221
C-C,CO[C]=O + OCc1[c]coc1,5.128
C-C,COC(=O)c1[c]coc1 + [CH2]O,4.799
O-H,COC(=O)c1cocc1C[O] + [H],4.655
C-O,C[O] + O=[C]c1cocc1CO,4.411
C-H,[CH2]OC(=O)c1cocc1CO + [H],4.317
C-O,[CH3] + [O]C(=O)c1cocc1CO,3.922
C-O,[CH2]c1cocc1C(=O)OC + [OH],3.695
C-H,COC(=O)c1cocc1[CH]O + [H],3.618

COC(=O)c1cocc1Cl

bond,radicals formed,bond dissociation enthalpy (eV)
C-H,COC(=O)c1co[c]c1Cl + [H],5.290
C-H,COC(=O)c1[c]occ1Cl + [H],5.235
C-C,CO[C]=O + Clc1[c]coc1,4.942
C-O,C[O] + O=[C]c1cocc1Cl,4.327
C-Cl,COC(=O)c1[c]coc1 + [Cl],4.322
C-H,[CH2]OC(=O)c1cocc1Cl + [H],4.306
C-O,[CH3] + [O]C(=O)c1cocc1Cl,3.839

COC(=O)c1cocc1N(C)C

bond,radicals formed,bond dissociation enthalpy (eV)
C-H,COC(=O)c1[c]occ1N(C)C + [H],5.196
C-H,COC(=O)c1co[c]c1N(C)C + [H],5.089
C-C,CO[C]=O + CN(C)c1[c]coc1,4.910
C-N,COC(=O)c1[c]coc1 + C[N]C,4.353
C-H,[CH2]OC(=O)c1cocc1N(C)C + [H],4.294
C-O,C[O] + CN(C)c1cocc1[C]=O,4.285
C-H,[CH2]N(C)c1cocc1C(=O)OC + [H],4.012
C-O,[CH3] + CN(C)c1cocc1C([O])=O,3.803
C-N,C[N]c1cocc1C(=O)OC + [CH3],3.082

COC(=O)c1cocc1S

bond,radicals formed,bond dissociation enthalpy (eV)
C-H,COC(=O)c1co[c]c1S + [H],5.272
C-H,COC(=O)c1[c]occ1S + [H],5.223
C-C,CO[C]=O + Sc1[c]coc1,5.040
C-O,C[O] + O=[C]c1cocc1S,4.372
C-H,[CH2]OC(=O)c1cocc1S + [H],4.313
C-S,COC(=O)c1[c]coc1 + [SH],4.151
S-H,COC(=O)c1cocc1[S] + [H],3.552

COC(=O)c1cocc1S(C)(=O)=O

bond,radicals formed,bond dissociation enthalpy (eV)
C-H,COC(=O)c1co[c]c1S(C)(=O)=O + [H],5.327
C-H,COC(=O)c1[c]occ1S(C)(=O)=O + [H],5.258
C-C,CO[C]=O + CS(=O)(=O)c1[c]coc1,4.997
C-H,[CH2]S(=O)(=O)c1cocc1C(=O)OC + [H],4.527
C-O,C[O] + CS(=O)(=O)c1cocc1[C]=O,4.393
C-H,[CH2]OC(=O)c1cocc1S(C)(=O)=O + [H],4.326
C-O,[CH3] + CS(=O)(=O)c1cocc1C([O])=O,3.915
C-S,COC(=O)c1[c]coc1 + C[S](=O)=O,3.847
C-S,COC(=O)c1cocc1[S](=O)=O + [CH3],3.238

COc1ccoc1

bond,radicals formed,bond dissociation enthalpy (eV)
C-H,COc1[c]coc1 + [H],5.249
C-H,COc1[c]occ1 + [H],5.234
C-H,COc1c[c]oc1 + [H],5.177
C-O,C[O] + [c]1ccoc1,4.550
C-H,[CH2]Oc1ccoc1 + [H],4.260
C-O,[CH3] + [O]c1ccoc1,2.603